Isomers (computed, isolated molecules, 298.15 K):

**C8H9N3 (±2 kJ/mol)**

isomer,ΔH relative to the lowest isomer listed (kJ/mol)
C#Cc1ccc(N(C)C)nn1,265.9
C#Cc1nccc(N(C)C)n1,162.7
C#Cc1ccnc(N(C)C)n1,150.2
C#Cc1cnc(N(C)C)nc1,144.1
CC(C)c1ccc(C#N)nn1,92.7
C=Cc1cc(N)nc(C=C)n1,15.2
CC(C)c1cnc(C#N)nc1,13.2
CC(C)c1ccnc(C#N)n1,0.0

**C6H7N3O2 (±0.9 kJ/mol)**

isomer,ΔH relative to the lowest isomer listed (kJ/mol)
O/N=C\OCc1cccnn1,7.1
O/N=C/OCc1cccnn1,0.0